Enthalpies of isomers, computed (isolated molecules, 298.15 K, ±0.011 eV):

**C13H11NO2**

isomer,ΔH relative to the lowest isomer listed (eV)
N#Cc1ccc([C@@H]2CC[C@H](C=O)C2=O)cc1,0.000
N#Cc1ccc([C@@H]2CC[C@@H](C=O)C2=O)cc1,0.023

**C8H18N4S**

isomer,ΔH relative to the lowest isomer listed (eV)
NN[C@@H]1CC[C@@H]2NCNC[C@@H]2SC1,0.065
NN[C@@H]1CC[C@H]2NCNC[C@@H]2SC1,0.000
NN[C@@H]1CC[C@@H]2NCNC[C@H]2SC1,0.014
NN[C@@H]1CC[C@H]2NCNC[C@H]2SC1,0.172

**C10H18FNO2S**

isomer,ΔH relative to the lowest isomer listed (eV)
OCC[C@@H]1[C@@H]2C[C@H](F)S[C@@H]2N[C@@H]1CCO,0.174
OCC[C@@H]1[C@@H]2C[C@H](F)S[C@@H]2N[C@H]1CCO,0.000
OCC[C@@H]1[C@@H]2C[C@H](F)S[C@H]2N[C@@H]1CCO,0.504
OCC[C@@H]1[C@@H]2C[C@@H](F)S[C@@H]2N[C@@H]1CCO,0.094

**C14H13NO**

isomer,ΔH relative to the lowest isomer listed (eV)
C(=C\[C@@H]1CCO1)/c1ccc2ncccc2c1,0.000
C(=C/[C@@H]1CCO1)/c1ccc2ncccc2c1,0.074